Reaction enthalpies from bond strengths (calculated, isolated molecules, 298.15 K, bond dissociation enthalpies in kJ/mol, ±2 kJ/mol):

SN1CCN=N1 + C → CS + C1CNN=N1: ΔH -27.1 kJ/mol
  broken: S-N in SN1CCN=N1 231.5, C-H in C 438.0
  formed: S-C in CS 311.1, N-H in C1CNN=N1 385.5

C=CC(OC)OC(C)=N + ClCl → Cl + C=CC(OC)OC(=N)CCl: ΔH -108.0 kJ/mol
  broken: H-C in C=CC(OC)OC(C)=N 405.7, Cl-Cl in ClCl 242.0
  formed: H-Cl in Cl 431.1, C-Cl in C=CC(OC)OC(=N)CCl 324.6